**Computed conformers (gas phase, atoms numbered as in the SMILES, hydrogens last, ±0.4 kJ/mol)**

CC(=O)c1ccc(ON=O)cc1

conformer	shape	relative energy (kJ/mol)
1	C1-C2-C4-C5 -179°; C6-C7-O8-N9 -46°; C7-O8-N9-O10 177°	0.00
2	C1-C2-C4-C5 179°; C6-C7-O8-N9 -137°; C7-O8-N9-O10 -177°	0.05

CC(=O)c1ccc(S)cc1

conformer	shape	relative energy (kJ/mol)
1	C1-C2-C4-C5 179°; C6-C7-S8-H16 -1°	0.00
2	C1-C2-C4-C5 -2°; C6-C7-S8-H16 0°	0.34